Bond strengths of CC(F)CF (calculated, isolated molecules, 298.15 K, ±0.4 kcal/mol):

bond	radicals formed	bond dissociation enthalpy (kcal/mol)
C-C	C[CH]F + [CH2]F	91.8
C-C	[CH3] + F[CH]CF	92.2
C-H	C[C](F)CF + [H]	99.4
C-H	CC(F)[CH]F + [H]	99.8
C-H	[CH2]C(F)CF + [H]	103.2
C-F	[CH2]C(C)F + [F]	112.3
C-F	C[CH]CF + [F]	113.7